Calculated tautomeric equilibria (isolated molecules, 298.15 K, ±0.5 kcal/mol):

tautomer A	tautomer B	ΔH (A to B) (kcal/mol)	ΔG (A to B) (kcal/mol)
O=C1C=C2CCCC2=C(CO)C1	OCc1cc(O)cc2c1CCC2	-15.5	-14.9
OCC1=CC(O)=CC2=CCCC21	OCc1cc(O)cc2c1CCC2	-26.9	-27.1
O=C1C=C(CO)C2CCCC2=C1	OCc1cc(O)cc2c1CCC2	-16.9	-16.8
OCC1=C2CCC=C2CC(O)=C1	OCc1cc(O)cc2c1CCC2	-25.8	-24.9
CS(=O)CC(O)=Cc1ccc(C#N)cc1	CS(=O)CC(=O)Cc1ccc(C#N)cc1	-2.9	-3.5
CS(=O)C=C(O)Cc1ccc(C#N)cc1	CS(=O)CC(=O)Cc1ccc(C#N)cc1	-4.4	-4.7